## Calculated bond dissociation enthalpies (gas phase, 298.15 K, from a machine-learned potential, ±0.6 kcal/mol)

### CS(=O)(=O)c1cccc(CN)c1C=O

bond: radicals formed, bond dissociation enthalpy (kcal/mol)
C-S: [CH3] (methyl radical) + NCc1cccc([S](=O)=O)c1C=O, 73.5
C-S: C[S](=O)=O + NCc1ccc[c]c1C=O, 78.5
C-C: CS(=O)(=O)c1ccc[c]c1C=O + [CH2]N, 96.8
C-N: [CH2]c1cccc(S(C)(=O)=O)c1C=O + [NH2] (amino radical), 75.4
C-C: CS(=O)(=O)c1[c]c(CN)ccc1 + [CH]=O (formyl radical), 95.2
C-H: [CH2]S(=O)(=O)c1cccc(CN)c1C=O + [H] (hydrogen atom), 104.5
C-H: CS(=O)(=O)c1[c]ccc(CN)c1C=O + [H] (hydrogen atom), 115.1
C-H: CS(=O)(=O)c1c[c]cc(CN)c1C=O + [H] (hydrogen atom), 113.3
C-H: CS(=O)(=O)c1cc[c]c(CN)c1C=O + [H] (hydrogen atom), 112.8
C-H: CS(=O)(=O)c1cccc([CH]N)c1C=O + [H] (hydrogen atom), 81.9
N-H: CS(=O)(=O)c1cccc(C[NH])c1C=O + [H] (hydrogen atom), 101.8
C-H: CS(=O)(=O)c1cccc(CN)c1[C]=O + [H] (hydrogen atom), 89.7

### CS(=O)(=O)c1cccc(Cl)c1F

C-S: [CH3] (methyl radical) + O=[S](=O)c1cccc(Cl)c1F, 73.7
C-S: C[S](=O)=O + Fc1[c]cccc1Cl, 81.4
C-Cl: CS(=O)(=O)c1ccc[c]c1F + [Cl] (chlorine atom), 96.2
C-F: CS(=O)(=O)c1[c]c(Cl)ccc1 + [F] (fluorine atom), 124.3
C-H: [CH2]S(=O)(=O)c1cccc(Cl)c1F + [H] (hydrogen atom), 104.5
C-H: CS(=O)(=O)c1[c]ccc(Cl)c1F + [H] (hydrogen atom), 116.1
C-H: CS(=O)(=O)c1c[c]cc(Cl)c1F + [H] (hydrogen atom), 114.2
C-H: CS(=O)(=O)c1cc[c]c(Cl)c1F + [H] (hydrogen atom), 114.8

### CS(=O)(=O)c1cccc(O)c1CN

C-S: [CH3] (methyl radical) + NCc1c(O)cccc1[S](=O)=O, 71.4
C-S: C[S](=O)=O + NCc1[c]cccc1O, 81.4
C-O: CS(=O)(=O)c1ccc[c]c1CN + [OH] (hydroxyl radical), 115.9
C-C: CS(=O)(=O)c1[c]c(O)ccc1 + [CH2]N, 102.0
C-N: [CH2]c1c(O)cccc1S(C)(=O)=O + [NH2] (amino radical), 78.4
C-H: [CH2]S(=O)(=O)c1cccc(O)c1CN + [H] (hydrogen atom), 104.0
C-H: CS(=O)(=O)c1[c]ccc(O)c1CN + [H] (hydrogen atom), 114.1
C-H: CS(=O)(=O)c1c[c]cc(O)c1CN + [H] (hydrogen atom), 113.0
C-H: CS(=O)(=O)c1cc[c]c(O)c1CN + [H] (hydrogen atom), 114.8
O-H: CS(=O)(=O)c1cccc([O])c1CN + [H] (hydrogen atom), 92.2
C-H: CS(=O)(=O)c1cccc(O)c1[CH]N + [H] (hydrogen atom), 85.5
N-H: CS(=O)(=O)c1cccc(O)c1C[NH] + [H] (hydrogen atom), 102.2

### CSc1c(Br)cccc1C(C)C

C-S: [CH3] (methyl radical) + CC(C)c1cccc(Br)c1[S], 67.2
C-S: C[S] + CC(C)c1[c]c(Br)ccc1, 83.6
C-Br: CSc1[c]cccc1C(C)C + [Br] (bromine atom), 78.6
C-C: CSc1[c]cccc1Br + C[CH]C (isopropyl radical), 99.9
C-C: C[CH]c1cccc(Br)c1SC + [CH3] (methyl radical), 75.8
C-H: [CH2]Sc1c(Br)cccc1C(C)C + [H] (hydrogen atom), 94.7
C-H: CSc1c(Br)[c]ccc1C(C)C + [H] (hydrogen atom), 113.5
C-H: CSc1c(Br)c[c]cc1C(C)C + [H] (hydrogen atom), 112.6
C-H: CSc1c(C(C)C)[c]ccc1Br + [H] (hydrogen atom), 111.3
C-H: CSc1c(Br)cccc1[C](C)C + [H] (hydrogen atom), 95.4
C-H: [CH2]C(C)c1cccc(Br)c1SC + [H] (hydrogen atom), 101.1